Relaxed molecules: calculated positions (Å); atoms in the order of the SMILES, hydrogens last

atom x y z
O1 -1.980 1.963 0.059
C2 -1.646 0.891 -0.392
C3 -1.622 -0.441 0.338
C4 -0.769 -0.412 1.613
C5 0.681 -0.106 1.351
C6 1.114 1.214 1.214
C7 2.445 1.499 0.929
C8 3.366 0.468 0.782
C9 2.948 -0.851 0.925
C10 1.616 -1.132 1.209
C11 -1.218 -1.441 -0.756
C12 -1.659 -0.778 -2.070
C13 -1.267 0.674 -1.842
O14 -1.862 1.602 -2.702
H15 -2.661 -0.624 0.629
H16 -0.857 -1.377 2.115
H17 -1.189 0.342 2.280
H18 0.403 2.021 1.333
H19 2.763 2.527 0.829
H20 4.401 0.690 0.564
H21 3.658 -1.659 0.820
H22 1.297 -2.160 1.325
H23 -0.135 -1.571 -0.760
H24 -1.670 -2.420 -0.607
H25 -2.742 -0.835 -2.193
H26 -1.188 -1.211 -2.949
H27 -0.168 0.746 -1.877
H28 -2.059 2.380 -2.166

Bonds of each atom but hydrogen, with their lengths:
O1: C2 1.210
C2: O1 1.210, C3 1.519, C13 1.514
C3: C2 1.519, C4 1.534, C11 1.536, H15 1.094
C4: C3 1.534, C5 1.505, H16 1.091, H17 1.091
C5: C4 1.505, C6 1.396, C10 1.395
C6: C5 1.396, C7 1.391, H18 1.082
C7: C6 1.391, C8 1.390, H19 1.081
C8: C7 1.390, C9 1.391, H20 1.081
C9: C8 1.391, C10 1.391, H21 1.081
C10: C5 1.395, C9 1.391, H22 1.083
C11: C3 1.536, C12 1.536, H23 1.091, H24 1.089
C12: C11 1.536, C13 1.521, H25 1.091, H26 1.087
C13: C2 1.514, C12 1.521, O14 1.398, H27 1.102
O14: C13 1.398, H28 0.965

Double bond: O1=C2
Aromatic bonds: C5:C6, C5:C10, C6:C7, C7:C8, C8:C9, C9:C10

SMILES: O=C1[C@H](Cc2ccccc2)CC[C@H]1O


atom x y z
C1 -5.415 2.561 2.799
C2 -4.719 1.855 2.108
C3 -3.921 1.014 1.287
C4 -2.577 1.101 1.226
C5 -1.763 0.249 0.395
C6 -0.420 0.342 0.338
C7 0.410 -0.502 -0.487
C8 1.741 -0.375 -0.509
O9 2.486 -1.208 -1.311
C10 3.839 -1.030 -1.300
C11 4.494 -2.016 -2.214
O12 4.393 -0.195 -0.641
H13 -6.021 3.186 3.406
H14 -4.439 0.271 0.692
H15 -2.070 1.847 1.827
H16 -2.272 -0.498 -0.207
H17 0.080 1.092 0.944
H18 -0.061 -1.258 -1.102
H19 2.305 0.346 0.064
H20 5.565 -1.858 -2.208
H21 4.260 -3.027 -1.886
H22 4.101 -1.898 -3.222

Bonds of each atom but hydrogen, with their lengths:
C1: C2 1.208, H13 1.061
C2: C1 1.208, C3 1.421
C3: C2 1.421, C4 1.348, H14 1.084
C4: C3 1.348, C5 1.442, H15 1.084
C5: C4 1.442, C6 1.347, H16 1.086
C6: C5 1.347, C7 1.443, H17 1.086
C7: C6 1.443, C8 1.337, H18 1.082
C8: C7 1.337, O9 1.376, H19 1.080
O9: C8 1.376, C10 1.365
C10: O9 1.365, C11 1.496, O12 1.199
C11: C10 1.496, H20 1.083, H21 1.088, H22 1.088
O12: C10 1.199

Double bonds: C3=C4, C5=C6, C7=C8, C10=O12
Triple bond: C1#C2

SMILES: C#C/C=C/C=C/C=C/OC(C)=O


atom x y z
O1 0.955 -1.610 -4.441
N2 -0.074 -1.344 -3.837
O3 -1.201 -1.445 -4.302
C4 0.051 -0.872 -2.456
C5 -1.102 -0.595 -1.733
C6 -0.979 -0.147 -0.430
C7 0.282 0.034 0.153
C8 0.459 0.516 1.526
C9 -0.503 0.997 2.323
C10 -0.235 1.468 3.700
Br11 -1.171 0.330 4.992
C12 1.419 -0.265 -0.604
C13 1.316 -0.718 -1.912
H14 -2.065 -0.739 -2.195
H15 -1.874 0.055 0.140
H16 1.474 0.479 1.908
H17 -1.531 1.059 1.987
H18 0.817 1.416 3.960
H19 -0.621 2.465 3.887
H20 2.398 -0.137 -0.163
H21 2.185 -0.950 -2.505

Bonds of each atom but hydrogen, with their lengths:
O1: N2 1.222
N2: O1 1.222, O3 1.223, C4 1.465
O3: N2 1.223
C4: N2 1.465, C5 1.389, C13 1.386
C5: C4 1.389, C6 1.383, H14 1.078
C6: C5 1.383, C7 1.401, H15 1.080
C7: C6 1.401, C8 1.466, C12 1.398
C8: C7 1.466, C9 1.339, H16 1.085
C9: C8 1.339, C10 1.480, H17 1.083
C10: C9 1.480, Br11 1.960, H18 1.085, H19 1.085
Br11: C10 1.960
C12: C7 1.398, C13 1.388, H20 1.081
C13: C4 1.386, C12 1.388, H21 1.077

Double bonds: O1=N2, C8=C9
Aromatic bonds: C4:C5, C4:C13, C5:C6, C6:C7, C7:C12, C12:C13

SMILES: O=[N+]([O-])c1ccc(/C=C/CBr)cc1


atom x y z
C1 -3.161 -0.295 -1.340
C2 -1.878 0.011 -1.531
C3 -0.779 -0.271 -0.564
C4 0.346 -1.144 -1.127
C5 1.464 -0.987 -0.096
C6 1.324 0.454 0.449
C7 1.342 0.454 1.963
O8 1.318 1.800 2.415
C9 -0.010 0.978 -0.117
H10 -3.913 -0.065 -2.079
H11 -3.489 -0.783 -0.431
H12 -1.581 0.503 -2.453
H13 -1.200 -0.771 0.315
H14 0.043 -2.178 -1.283
H15 0.658 -0.739 -2.094
H16 1.310 -1.703 0.717
H17 2.453 -1.181 -0.508
H18 2.151 1.081 0.116
H19 0.469 -0.096 2.334
H20 2.241 -0.058 2.320
H21 1.276 1.800 3.372
H22 0.173 1.608 -0.990
H23 -0.556 1.581 0.607

Bonds of each atom but hydrogen, with their lengths:
C1: C2 1.333, H10 1.079, H11 1.083
C2: C1 1.333, C3 1.491, H12 1.086
C3: C2 1.491, C4 1.531, C9 1.533, H13 1.095
C4: C3 1.531, C5 1.529, H14 1.089, H15 1.094
C5: C4 1.529, C6 1.547, H16 1.094, H17 1.089
C6: C5 1.547, C7 1.514, C9 1.541, H18 1.090
C7: C6 1.514, O8 1.420, H19 1.096, H20 1.094
O8: C7 1.420, H21 0.958
C9: C3 1.533, C6 1.541, H22 1.092, H23 1.089

Double bond: C1=C2

SMILES: C=C[C@H]1CC[C@H](CO)C1


atom x y z
O1 1.254 3.183 -0.551
C2 0.315 2.483 -0.795
C3 -0.566 1.898 -1.811
C4 -0.676 1.530 -0.282
C5 -0.241 0.184 0.187
C6 -0.937 -0.960 -0.203
C7 -0.542 -2.216 0.236
C8 0.563 -2.322 1.073
Cl9 1.063 -3.885 1.624
C10 1.273 -1.199 1.470
C11 0.866 0.053 1.024
H12 -1.362 2.496 -2.232
H13 -0.144 1.145 -2.464
H14 -1.545 1.955 0.209
H15 -1.791 -0.869 -0.860
H16 -1.075 -3.105 -0.063
H17 2.132 -1.305 2.116
H18 1.414 0.936 1.323

Bonds of each atom but hydrogen, with their lengths:
O1: C2 1.196
C2: O1 1.196, C3 1.467, C4 1.467
C3: C2 1.467, C4 1.577, H12 1.081, H13 1.082
C4: C2 1.467, C3 1.577, C5 1.490, H14 1.085
C5: C4 1.490, C6 1.395, C11 1.394
C6: C5 1.395, C7 1.388, H15 1.081
C7: C6 1.388, C8 1.390, H16 1.079
C8: C7 1.390, Cl9 1.731, C10 1.387
Cl9: C8 1.731
C10: C8 1.387, C11 1.390, H17 1.080
C11: C5 1.394, C10 1.390, H18 1.081

Double bond: O1=C2
Aromatic bonds: C5:C6, C5:C11, C6:C7, C7:C8, C8:C10, C10:C11

SMILES: O=C1C[C@H]1c1ccc(Cl)cc1


atom x y z
N1 0.590 2.811 -1.104
C2 0.088 1.943 -0.524
C3 -0.558 0.850 0.223
N4 -1.945 1.161 0.585
Si5 0.366 0.582 1.881
C6 -0.573 -0.416 -0.646
C7 0.791 -0.869 -1.068
C8 1.117 -2.290 -1.133
O9 1.567 -1.490 -0.034
H10 -1.990 2.000 1.151
H11 -2.498 1.331 -0.247
H12 -0.059 1.713 2.732
H13 -0.095 -0.687 2.461
H14 1.821 0.621 1.692
H15 -1.180 -0.223 -1.535
H16 -1.061 -1.204 -0.071
H17 1.361 -0.184 -1.686
H18 1.903 -2.630 -1.795
H19 0.354 -3.016 -0.883

Bonds of each atom but hydrogen, with their lengths:
N1: C2 1.158
C2: N1 1.158, C3 1.473
C3: C2 1.473, N4 1.467, Si5 1.917, C6 1.536
N4: C3 1.467, H10 1.013, H11 1.013
Si5: C3 1.917, H12 1.478, H13 1.469, H14 1.468
C6: C3 1.536, C7 1.498, H15 1.094, H16 1.091
C7: C6 1.498, C8 1.459, O9 1.434, H17 1.084
C8: C7 1.459, O9 1.432, H18 1.082, H19 1.082
O9: C7 1.434, C8 1.432

Triple bond: N1#C2

SMILES: N#C[C@](N)([SiH3])C[C@@H]1CO1